## Calculated isomers of C5H7BrO (isolated molecules, 298.15 K, from a machine-learned potential, ±1.4 kJ/mol)

isomer	enthalpy above the lowest of these (kJ/mol)
CC(=O)/C=C/CBr	0
C/C=C/C(=O)CBr	6
CC(=O)C/C=C\Br	8
CCC(=O)/C=C/Br	10
C=C/C=C/[C@H](O)Br	54
C=C[C@H](O)/C=C/Br	88
C=CO[C@H](Br)C=C	103
C=COC/C=C\Br	113
C=CCO/C=C\Br	124
BrC/C=C/[C@H]1CO1	125
COCC=C=CBr	184
COCC#CCBr	185